**Calculated geometry and vibrations of C=C(C)[C@H]1CC[C@H](c2ccc(Cl)cc2)C1, C14H17Cl (isolated molecules, Å, at the energy minimum)**

Harmonic vibrations (cm^-1): 24, 32, 50, 86, 143, 156, 190, 193, 228, 244, 316, 336, 365, 384, 415, 452, 483, 523, 538, 554, 601, 647, 678, 723, 734, 787, 836, 840, 843, 881, 912, 928, 932, 951, 961, 977, 980, 1011, 1022, 1025, 1034, 1070, 1100, 1117, 1120, 1128, 1154, 1195, 1197, 1231, 1250, 1277, 1286, 1297, 1313, 1321, 1326, 1334, 1341, 1378, 1403, 1418, 1442, 1451, 1489, 1494, 1499, 1502, 1512, 1531, 1620, 1646, 1701, 2979, 3028, 3034, 3041, 3045, 3057, 3088, 3100, 3104, 3107, 3126, 3149, 3169, 3176, 3209, 3211, 3236
Zero-point energy: 718 kJ/mol
Entropy at 298.15 K (vibrations below 60 cm^-1 counted as 60): 498.2 J/(mol K)
Rotational constants (GHz): 1.503, 0.206, 0.193

32
C=C(C)[C@H]1CC[C@H](c2ccc(Cl)cc2)C1
H -1.1995 1.1001 1.3541
H 1.0218 -0.4324 -0.9270
H -2.3288 -0.2180 1.6332
H 0.3873 -2.4916 2.6722
H -0.8135 -1.8323 0.8057
C -0.0463 -0.6057 -0.8063
C -0.4352 -0.8166 0.6834
H 0.8524 -0.1413 -3.4158
H -2.7576 -0.3961 -0.7999
H 1.2992 1.2767 0.8649
H 2.2375 -2.1613 4.2845
C 0.7033 -0.6343 1.6512
C 2.7931 -0.2646 3.4649
C -0.9035 0.5737 -1.3085
H -2.3287 0.5614 -4.4853
Cl 4.0916 -0.0344 4.5891
C -2.2560 0.5349 -3.4066
C 1.4961 0.5160 1.6103
C 2.5383 0.7083 2.5059
H -3.1790 0.4574 -2.8506
H -0.3949 1.5032 -1.0186
C 2.0244 -1.4156 3.5330
C -2.1636 0.4554 -0.4578
C 0.2069 0.7218 -3.5859
H -2.7929 1.3438 -0.4952
H 0.7679 1.6052 -3.2740
H 3.1489 1.5981 2.4665
H 0.0093 0.7974 -4.6530
H -0.2998 -1.4959 -1.3851
C -1.0679 0.6023 -2.8014
C 0.9860 -1.5912 2.6224
C -1.5969 0.1759 0.9296